Computed reaction thermochemistry (isolated molecules, 298.15 K, ±0.019 to 0.04 eV)

| reaction | reaction enthalpy (eV) | Gibbs energy of reaction (eV) |
| --- | --- | --- |
| C#CCC(O)CP(=O)(O)O -> C#CCC=CP(=O)(O)O + O | 0.673 | 0.126 |
| C#CCC(O)CP(=O)(O)O + ClCl -> C#CCC(O)(Cl)CP(=O)(O)O + Cl | -1.404 | -1.368 |
| C1CC2SCCC2S1 + ClCl -> ClC1CSC2CCSC12 + Cl | -1.313 | -1.304 |
| C1CC2SCCC2S1 + ClCl -> ClC1CC2SCCC2S1 + Cl | -1.210 | -1.208 |
| C=CCNC(=O)OCOC(C)=O + O -> C=CCN + CC(=O)OCOC(=O)O | 0.406 | 0.352 |
| C=CCNC(=O)OCOC(C)=O + O -> C=CCNC(=O)OCO + CC(=O)O | -0.086 | -0.127 |
| CC(=O)Oc1ccc2c(Cl)c[nH]c2c1 + O -> CC(=O)O + Oc1ccc2c(Cl)c[nH]c2c1 | -0.078 | -0.139 |
| CC(=O)Oc1ccc2c(Cl)c[nH]c2c1 + ClCl -> O=C(CCl)Oc1ccc2c(Cl)c[nH]c2c1 + Cl | -0.991 | -0.947 |
| C=CC(OC)OC=CSC + [H][H] -> C=CC(OC)OCCSC | -1.093 | -0.707 |
| C=CC(OC)OC=CSC + C -> C=C + COC(C)OC=CSC | 0.130 | 0.089 |
| O=[N+]([O-])c1c[nH]c2cc(S)ccc12 + 3 [H][H] -> Nc1c[nH]c2cc(S)ccc12 + 2 O | -4.533 | -4.423 |
| O=[N+]([O-])c1c[nH]c2cc(S)ccc12 + ClCl -> O=[N+]([O-])c1c(Cl)[nH]c2cc(S)ccc12 + Cl | -1.039 | -1.021 |
| CC(=O)CNS(=O)(=O)CC(C)C + O -> CC(C)CS(=O)(=O)NCC(C)(O)O | -0.358 | 0.184 |
| CC(=O)CNS(=O)(=O)CC(C)C + NO -> CC(CNS(=O)(=O)CC(C)C)=NO + O | -0.452 | -0.368 |
| CSSCCCl + ClCl -> ClCCSSCCl + Cl | -1.162 | -1.125 |
| CSSCCCl -> C=CSSC + Cl | 0.649 | 0.190 |
| O=C(O)CC=Cc1cccc([N+](=O)[O-])c1 + Br -> O=C(O)CCC(Br)c1cccc([N+](=O)[O-])c1 | -0.683 | -0.181 |
| O=C(O)CC=Cc1cccc([N+](=O)[O-])c1 + O[N+](=O)[O-] -> O=C(O)CC=Cc1cccc([N+](=O)[O-])c1[N+](=O)[O-] + O | -0.803 | -0.727 |
| COc1ccc(CC(O)(C#N)SC)cc1 -> COc1ccc(C=C(C#N)SC)cc1 + O | 0.239 | -0.267 |
| COc1ccc(CC(O)(C#N)SC)cc1 + C -> C#N + COc1ccc(CC(C)(O)SC)cc1 | 0.133 | 0.125 |
| CC(O)=CCl + C=CC=C -> CC1(O)CC=CCC1Cl | -1.679 | -1.017 |
| CC(O)=CCl + Cl -> CC(O)C(Cl)Cl | -0.284 | 0.182 |
| CSc1cccc(C(=O)NCS(C)(=O)=O)c1 + O[N+](=O)[O-] -> CSc1cc(C(=O)NCS(C)(=O)=O)cc([N+](=O)[O-])c1 + O | -1.244 | -1.171 |
| CSc1cccc(C(=O)NCS(C)(=O)=O)c1 + O -> CS(=O)(=O)CN + CSc1cccc(C(=O)O)c1 | 0.219 | 0.119 |